A distorted molecule: calculated positions (nm) and forces (kJ/mol/nm, ±9); atoms in the order of the SMILES, hydrogens last

# C=CO[C@H](Br)/C=C\P(C)C

Energy above the relaxed shape: 26.3 kJ/mol

Positions:
C1 0.0267 0.3802 -0.0664
C2 -0.0188 0.3214 -0.1780
O3 -0.0128 0.1872 -0.2092
C4 0.0346 0.1026 -0.1074
Br5 0.2320 0.1084 -0.1004
C6 -0.0043 -0.0356 -0.1447
C7 -0.0370 -0.1301 -0.0542
P8 -0.0300 -0.1062 0.1248
C9 0.1205 -0.2039 0.1621
C10 -0.1624 -0.2263 0.1765
H11 0.0168 0.4897 -0.0619
H12 0.0766 0.3322 0.0142
H13 -0.0647 0.3732 -0.2582
H14 0.0059 0.1290 -0.0064
H15 -0.0073 -0.0606 -0.2487
H16 -0.0592 -0.2276 -0.0902
H17 0.1294 -0.2144 0.2662
H18 0.1123 -0.3040 0.1142
H19 0.2052 -0.1552 0.1242
H20 -0.2612 -0.1903 0.1434
H21 -0.1530 -0.2370 0.2799
H22 -0.1470 -0.3252 0.1224

Forces:
C1 -488 966 -964
C2 632 -584 908
O3 62 96 1000
C4 -96 -151 -1063
Br5 260 40 13
C6 -350 -533 1027
C7 500 982 -158
P8 -441 239 236
C9 -1435 -1264 -1207
C10 320 -527 -2854
H11 -21 -660 49
H12 203 -338 295
H13 -265 452 -470
H14 -259 225 -41
H15 135 148 -489
H16 -281 -745 -320
H17 136 -200 1361
H18 143 470 364
H19 1135 741 -528
H20 412 31 475
H21 -243 -327 1561
H22 -59 940 805

Bond to hydrogen, length, relaxed length, force on H away from its neighbour:
C1–H11 0.1100 0.1079 -653
C1–H12 0.1063 0.1078 472
C2–H13 0.1059 0.1079 692
C4–H14 0.1083 0.1087 85
C6–H15 0.1070 0.1083 437
C7–H16 0.1063 0.1086 851
C9–H17 0.1050 0.1090 1381
C9–H18 0.1113 0.1090 -590
C9–H19 0.1048 0.1088 1453
C10–H20 0.1102 0.1088 -502
C10–H21 0.1044 0.1090 1558
C10–H22 0.1138 0.1091 -1208